# Tautomeric equilibria (calculated, isolated molecules, 298.15 K, ±0.4 kcal/mol)

| tautomer A | tautomer B | ΔH (A to B) (kcal/mol) | ΔG (A to B) (kcal/mol) |
| --- | --- | --- | --- |
| NC1(C=NO)CC1 | NC1(CN=O)CC1 | 16.8 | 16.5 |
| NC1CC(C(=O)O)CN1 | NC1CC(=C(O)O)CN1 | 26.7 | 24.8 |
| NC1CNc2snnc21 | NC1CN=C2SN=NC21 | 10.1 | 10.2 |
| NC1CNc2snnc21 | NC1CN=C2SNN=C21 | 10.5 | 10.0 |
| NC1OC(C=NO)CS1 | NC1OC(CN=O)CS1 | 14.8 | 14.6 |
| NCC(=O)c1nnns1 | NC=C(O)c1nnns1 | -1.4 | -0.5 |
| NCC(=O)c1nnns1 | N=CC(=O)C1N=NNS1 | 27.5 | 28.0 |
| NCC(=O)c1nnns1 | N=CC(=O)C1=NNNS1 | 32.1 | 32.7 |
| NCC(=O)c1nnns1 | N=CC(O)=C1N=NNS1 | 18.9 | 20.0 |
| NCNc1ccccn1 | NCN=c1cccc[nH]1 | 13.7 | 14.3 |
| NCNc1ccnnn1 | NCN=c1ccnn[nH]1 | 8.5 | 9.0 |
| NCNc1ccnnn1 | NCN=c1cc[nH]nn1 | 14.1 | 13.5 |
| NCNc1nc(F)no1 | NCN=c1[nH]c(F)no1 | 16.9 | 17.5 |
| NCNc1nc(F)no1 | NCN=c1nc(F)[nH]o1 | 24.8 | 24.7 |
| NCc1ccc(NO)o1 | NCC1=CCC(=NO)O1 | -3.1 | -2.6 |
| NCc1ccc(NO)o1 | NCC1=CCC(N=O)O1 | 15.9 | 16.3 |
| NCc1cnc(O)[nH]1 | NCc1c[nH]c(=O)[nH]1 | -8.7 | -8.8 |
| NCc1cnc(O)[nH]1 | NCc1c[nH]c(O)n1 | 0.3 | 0.1 |
| NCc1cnn[nH]1 | NCc1cn[nH]n1 | -2.4 | -2.6 |
| NCc1cnn[nH]1 | NCc1c[nH]nn1 | 0.8 | 0.5 |
| NCc1n[nH]c(O)n1 | NCc1nc(O)n[nH]1 | -1.7 | -1.4 |
| NCc1n[nH]c(O)n1 | NCc1n[nH]c(=O)[nH]1 | -8.8 | -8.8 |
| NCc1n[nH]c(O)n1 | NCc1nc(=O)[nH][nH]1 | 5.3 | 5.6 |
| NCc1n[nH]c(O)n1 | NCc1nnc(O)[nH]1 | 4.2 | 4.3 |